**Computed conformers (isolated molecules, atoms numbered as in the SMILES, hydrogens last, ±0.1 kcal/mol)**

O=C(Nc1ncn[nH]1)N[C@@H]1SCCO[C@H]2NCC[C@@H]21

| conformer | shape | energy above the lowest (kcal/mol) |
| --- | --- | --- |
| 1 | O1-C2-N3-C4 -1°; C2-N3-C4-N5 -180°; O1-C2-N9-C10 -6°; C2-N9-C10-S11 -130°; hydrogen bond N8-H···O1 2.11 Å | 0.00 |
| 2 | O1-C2-N3-C4 -1°; C2-N3-C4-N5 -178°; O1-C2-N9-C10 -12°; C2-N9-C10-S11 -127°; hydrogen bond N8-H···O1 2.11 Å | 2.55 |
| 3 | O1-C2-N3-C4 -3°; C2-N3-C4-N5 -177°; O1-C2-N9-C10 -12°; C2-N9-C10-S11 -83°; hydrogen bond N8-H···O1 2.11 Å | 4.01 |
| 4 | O1-C2-N3-C4 0°; C2-N3-C4-N5 177°; O1-C2-N9-C10 161°; C2-N9-C10-S11 -125°; hydrogen bond N8-H···O1 2.10 Å | 4.43 |
| 5 | O1-C2-N3-C4 -2°; C2-N3-C4-N5 -174°; O1-C2-N9-C10 -161°; C2-N9-C10-S11 -79°; hydrogen bond N8-H···O1 2.10 Å | 5.19 |

O=C(Nc1ncn[nH]1)N[C@@H]1SCCO[C@H]2NCC[C@H]21

| conformer | shape | energy above the lowest (kcal/mol) |
| --- | --- | --- |
| 1 | O1-C2-N3-C4 -2°; C2-N3-C4-N5 -176°; O1-C2-N9-C10 -158°; C2-N9-C10-S11 -81°; hydrogen bond N8-H···O1 2.10 Å | 0.00 |
| 2 | O1-C2-N3-C4 -2°; C2-N3-C4-N5 -178°; O1-C2-N9-C10 -15°; C2-N9-C10-S11 -82°; hydrogen bond N8-H···O1 2.11 Å | 0.94 |
| 3 | O1-C2-N3-C4 0°; C2-N3-C4-N5 178°; O1-C2-N9-C10 -180°; C2-N9-C10-S11 59°; hydrogen bond N8-H···O1 2.09 Å | 3.97 |
| 4 | O1-C2-N3-C4 -1°; C2-N3-C4-N5 -176°; O1-C2-N9-C10 -157°; C2-N9-C10-S11 -74°; hydrogen bond N8-H···O1 2.10 Å | 4.56 |

C=CO[C@@H](/C=C/C(F)F)C(C)(C)C

| conformer | shape | energy above the lowest (kcal/mol) |
| --- | --- | --- |
| 1 | C1-C2-O3-C4 -7°; C2-O3-C4-C5 81°; O3-C4-C5-C6 11°; C5-C6-C7-F8 122°; O3-C4-C10-C11 -60° | 0.00 |
| 2 | C1-C2-O3-C4 -172°; C2-O3-C4-C5 77°; O3-C4-C5-C6 8°; C5-C6-C7-F8 121°; O3-C4-C10-C11 -59° | 0.77 |
| 3 | C1-C2-O3-C4 -171°; C2-O3-C4-C5 71°; O3-C4-C5-C6 -128°; C5-C6-C7-F8 119°; O3-C4-C10-C11 177° | 0.99 |
| 4 | C1-C2-O3-C4 -169°; C2-O3-C4-C5 79°; O3-C4-C5-C6 7°; C5-C6-C7-F8 -125°; O3-C4-C10-C11 60° | 1.00 |
| 5 | C1-C2-O3-C4 -169°; C2-O3-C4-C5 72°; O3-C4-C5-C6 -126°; C5-C6-C7-F8 125°; O3-C4-C10-C11 -62° | 1.67 |

C=CO[C@@H](/C=C\C(F)F)C(C)(C)C

| conformer | shape | energy above the lowest (kcal/mol) |
| --- | --- | --- |
| 1 | C1-C2-O3-C4 -1°; C2-O3-C4-C5 76°; O3-C4-C5-C6 -143°; C5-C6-C7-F8 122°; O3-C4-C10-C11 175° | 0.00 |
| 2 | C1-C2-O3-C4 -5°; C2-O3-C4-C5 76°; O3-C4-C5-C6 29°; C5-C6-C7-F8 125°; O3-C4-C10-C11 -180° | 0.47 |
| 3 | C1-C2-O3-C4 -170°; C2-O3-C4-C5 70°; O3-C4-C5-C6 25°; C5-C6-C7-F8 113°; O3-C4-C10-C11 -180° | 1.23 |
| 4 | C1-C2-O3-C4 2°; C2-O3-C4-C5 80°; O3-C4-C5-C6 -134°; C5-C6-C7-F8 -12°; O3-C4-C10-C11 -60° | 1.34 |
| 5 | C1-C2-O3-C4 -179°; C2-O3-C4-C5 70°; O3-C4-C5-C6 -137°; C5-C6-C7-F8 128°; O3-C4-C10-C11 -64° | 1.34 |

Nc1ccc([N+](=O)[O-])c(CSc2cccc(O)c2)c1

| conformer | shape | energy above the lowest (kcal/mol) |
| --- | --- | --- |
| 1 | H20-N1-C2-C3 -24°; C4-C5-N6-O7 26°; C5-C9-C10-S11 68°; C9-C10-S11-C12 56°; C10-S11-C12-C13 82° | 0.00 |
| 2 | H20-N1-C2-C3 -23°; C4-C5-N6-O7 152°; C5-C9-C10-S11 -67°; C9-C10-S11-C12 -55°; C10-S11-C12-C13 -80° | 0.47 |
| 3 | H20-N1-C2-C3 -161°; C4-C5-N6-O7 149°; C5-C9-C10-S11 -66°; C9-C10-S11-C12 -51°; C10-S11-C12-C13 -79° | 0.49 |
| 4 | H20-N1-C2-C3 -161°; C4-C5-N6-O7 -22°; C5-C9-C10-S11 -69°; C9-C10-S11-C12 -63°; C10-S11-C12-C13 96° | 1.01 |
| 5 | H20-N1-C2-C3 -24°; C4-C5-N6-O7 31°; C5-C9-C10-S11 96°; C9-C10-S11-C12 -61°; C10-S11-C12-C13 -83° | 1.14 |

C[C@@H](CC(=O)c1ccnnc1)[C@H]1CCO[C@@H](C(N)=O)S1

| conformer | shape | energy above the lowest (kcal/mol) |
| --- | --- | --- |
| 1 | C1-C2-C3-C4 71°; C2-C3-C4-O5 -10°; C3-C4-C6-C7 -175°; C1-C2-C12-C13 66°; O15-C16-C17-N18 8°; C2 on C12 equatorial; C17 on C16 equatorial | 0.00 |
| 2 | C1-C2-C3-C4 -72°; C2-C3-C4-O5 -6°; C3-C4-C6-C7 6°; C1-C2-C12-C13 55°; O15-C16-C17-N18 9°; C2 on C12 equatorial; C17 on C16 equatorial | 0.08 |
| 3 | C1-C2-C3-C4 68°; C2-C3-C4-O5 -7°; C3-C4-C6-C7 -8°; C1-C2-C12-C13 61°; O15-C16-C17-N18 1°; C2 on C12 equatorial; C17 on C16 equatorial | 0.44 |
| 4 | C1-C2-C3-C4 -71°; C2-C3-C4-O5 100°; C3-C4-C6-C7 -7°; C1-C2-C12-C13 165°; O15-C16-C17-N18 5°; C2 on C12 equatorial; C17 on C16 equatorial | 1.62 |
| 5 | C1-C2-C3-C4 -168°; C2-C3-C4-O5 6°; C3-C4-C6-C7 -5°; C1-C2-C12-C13 -56°; O15-C16-C17-N18 5°; C2 on C12 equatorial; C17 on C16 equatorial | 1.66 |